Bond strengths (computed, isolated molecules, 298.15 K, machine-learned potential, ±0.5 kcal/mol):

**O=C1CC(F)CCN1C1CC1**

{"bond": "C-H", "radicals_formed": "O=C1CC(F)C[CH]N1C1CC1 + [H]", "bond_dissociation_enthalpy_kcal_per_mol": 92.1}
{"bond": "C-H", "radicals_formed": "O=C1[CH]C(F)CCN1C1CC1 + [H]", "bond_dissociation_enthalpy_kcal_per_mol": 96.1}
{"bond": "C-H", "radicals_formed": "O=C1C[C](F)CCN1C1CC1 + [H]", "bond_dissociation_enthalpy_kcal_per_mol": 99.1}
{"bond": "C-H", "radicals_formed": "O=C1CC(F)[CH]CN1C1CC1 + [H]", "bond_dissociation_enthalpy_kcal_per_mol": 101.1}
{"bond": "C-N", "radicals_formed": "O=C1CC(F)CC[N]1 + [CH]1CC1", "bond_dissociation_enthalpy_kcal_per_mol": 101.5}
{"bond": "C-H", "radicals_formed": "O=C1CC(F)CCN1[C]1CC1 + [H]", "bond_dissociation_enthalpy_kcal_per_mol": 102.2}
{"bond": "C-H", "radicals_formed": "O=C1CC(F)CCN1C1[CH]C1 + [H]", "bond_dissociation_enthalpy_kcal_per_mol": 109.1}
{"bond": "C-F", "radicals_formed": "O=C1C[CH]CCN1C1CC1 + [F]", "bond_dissociation_enthalpy_kcal_per_mol": 114.6}

**COC(C)CC(C)=O**

{"bond": "C-C", "radicals_formed": "C[CH]OC + [CH2]C(C)=O", "bond_dissociation_enthalpy_kcal_per_mol": 79.9}
{"bond": "C-O", "radicals_formed": "[CH3] + CC(=O)CC(C)[O]", "bond_dissociation_enthalpy_kcal_per_mol": 84.1}
{"bond": "C-C", "radicals_formed": "COC(C)C[C]=O + [CH3]", "bond_dissociation_enthalpy_kcal_per_mol": 84.7}
{"bond": "C-C", "radicals_formed": "[CH2]C(C)OC + C[C]=O", "bond_dissociation_enthalpy_kcal_per_mol": 84.7}
{"bond": "C-C", "radicals_formed": "CO[CH]CC(C)=O + [CH3]", "bond_dissociation_enthalpy_kcal_per_mol": 85.8}
{"bond": "C-O", "radicals_formed": "C[O] + C[CH]CC(C)=O", "bond_dissociation_enthalpy_kcal_per_mol": 86.1}
{"bond": "C-H", "radicals_formed": "COC(C)[CH]C(C)=O + [H]", "bond_dissociation_enthalpy_kcal_per_mol": 92.6}
{"bond": "C-H", "radicals_formed": "CO[C](C)CC(C)=O + [H]", "bond_dissociation_enthalpy_kcal_per_mol": 94.3}
{"bond": "C-H", "radicals_formed": "[CH2]OC(C)CC(C)=O + [H]", "bond_dissociation_enthalpy_kcal_per_mol": 95.7}
{"bond": "C-H", "radicals_formed": "[CH2]C(=O)CC(C)OC + [H]", "bond_dissociation_enthalpy_kcal_per_mol": 96.4}
{"bond": "C-H", "radicals_formed": "[CH2]C(CC(C)=O)OC + [H]", "bond_dissociation_enthalpy_kcal_per_mol": 101.9}

**OCCCOC=CC1CC1**

{"bond": "C-O", "radicals_formed": "[CH2]CCO + [O]C=CC1CC1", "bond_dissociation_enthalpy_kcal_per_mol": 60.5}
{"bond": "C-C", "radicals_formed": "[CH2]O + [CH2]COC=CC1CC1", "bond_dissociation_enthalpy_kcal_per_mol": 88.6}
{"bond": "C-C", "radicals_formed": "[CH2]CO + [CH2]OC=CC1CC1", "bond_dissociation_enthalpy_kcal_per_mol": 88.8}
{"bond": "C-H", "radicals_formed": "O[CH]CCOC=CC1CC1 + [H]", "bond_dissociation_enthalpy_kcal_per_mol": 93.7}
{"bond": "C-O", "radicals_formed": "[OH] + [CH2]CCOC=CC1CC1", "bond_dissociation_enthalpy_kcal_per_mol": 95.5}
{"bond": "C-H", "radicals_formed": "OCCCOC=C[C]1CC1 + [H]", "bond_dissociation_enthalpy_kcal_per_mol": 95.6}
{"bond": "C-H", "radicals_formed": "OCC[CH]OC=CC1CC1 + [H]", "bond_dissociation_enthalpy_kcal_per_mol": 95.8}
{"bond": "C-O", "radicals_formed": "[O]CCCO + [CH]=CC1CC1", "bond_dissociation_enthalpy_kcal_per_mol": 100.0}
{"bond": "C-H", "radicals_formed": "OC[CH]COC=CC1CC1 + [H]", "bond_dissociation_enthalpy_kcal_per_mol": 100.2}
{"bond": "O-H", "radicals_formed": "[O]CCCOC=CC1CC1 + [H]", "bond_dissociation_enthalpy_kcal_per_mol": 105.6}
{"bond": "C-H", "radicals_formed": "OCCCOC=[C]C1CC1 + [H]", "bond_dissociation_enthalpy_kcal_per_mol": 108.6}
{"bond": "C-H", "radicals_formed": "OCCCOC=CC1[CH]C1 + [H]", "bond_dissociation_enthalpy_kcal_per_mol": 109.2}
{"bond": "C-H", "radicals_formed": "OCCCO[C]=CC1CC1 + [H]", "bond_dissociation_enthalpy_kcal_per_mol": 109.2}
{"bond": "C-C", "radicals_formed": "[CH]=COCCCO + [CH]1CC1", "bond_dissociation_enthalpy_kcal_per_mol": 110.6}

**CNc1cncc(C)c1**

{"bond": "C-N", "radicals_formed": "[CH3] + Cc1cncc([NH])c1", "bond_dissociation_enthalpy_kcal_per_mol": 72.4}
{"bond": "N-H", "radicals_formed": "C[N]c1cncc(C)c1 + [H]", "bond_dissociation_enthalpy_kcal_per_mol": 88.7}
{"bond": "C-H", "radicals_formed": "[CH2]c1cncc(NC)c1 + [H]", "bond_dissociation_enthalpy_kcal_per_mol": 89.7}
{"bond": "C-H", "radicals_formed": "[CH2]Nc1cncc(C)c1 + [H]", "bond_dissociation_enthalpy_kcal_per_mol": 91.4}
{"bond": "C-N", "radicals_formed": "C[NH] + Cc1c[c]cnc1", "bond_dissociation_enthalpy_kcal_per_mol": 100.5}
{"bond": "C-C", "radicals_formed": "CNc1c[c]cnc1 + [CH3]", "bond_dissociation_enthalpy_kcal_per_mol": 103.4}
{"bond": "C-H", "radicals_formed": "CNc1[c]ncc(C)c1 + [H]", "bond_dissociation_enthalpy_kcal_per_mol": 106.0}
{"bond": "C-H", "radicals_formed": "CNc1cn[c]c(C)c1 + [H]", "bond_dissociation_enthalpy_kcal_per_mol": 107.9}
{"bond": "C-H", "radicals_formed": "CNc1[c]c(C)cnc1 + [H]", "bond_dissociation_enthalpy_kcal_per_mol": 112.1}